Distorted molecules, calculated positions (Å) and forces (eV/Å, ±0.009). Atoms in the order of the SMILES, hydrogens last

C1=CC=CC(c2cccs2)C=C1

Energy above the relaxed shape: 11.222 eV

{"atoms": ["C", "C", "C", "C", "C", "C", "C", "C", "C", "S", "C", "C", "H", "H", "H", "H", "H", "H", "H", "H", "H", "H"],
 "positions": [[0.328, 2.177, -2.127], [1.171, 1.065, -2.503], [0.889, -0.067, -2.228], [0.553, -0.863, -1.39], [0.082, -0.039, -0.113], [-0.152, -0.635, 1.186], [0.566, -0.721, 2.434], [0.062, -1.741, 3.558], [-1.284, -2.131, 2.809], [-1.392, -2.084, 1.327], [-1.031, 0.882, -0.445], [-0.848, 1.838, -1.448], [0.569, 3.322, -2.431], [1.978, 1.43, -3.103], [1.162, -0.853, -3.141], [0.145, -1.792, -1.353], [0.991, 0.671, 0.025], [1.263, -0.134, 2.605], [0.518, -1.703, 4.236], [-1.76, -3.042, 3.333], [-2.05, 0.928, -0.074], [-1.554, 2.714, -1.59]],
 "forces": [[2.764, -0.527, -1.211], [1.835, 18.135, -2.01], [2.041, -12.267, -8.81], [-5.137, -1.815, 10.617], [2.096, 2.035, 0.749], [0.404, -4.334, 3.723], [-8.397, -6.771, -1.701], [-13.975, 2.953, -25.299], [4.488, -4.159, 14.017], [0.244, 3.664, -9.114], [-0.397, 1.723, -3.119], [-1.589, 2.234, 1.705], [-0.672, -3.109, 0.511], [0.591, -0.648, -0.442], [-0.18, 1.807, 1.046], [-0.383, -2.849, -0.825], [-1.123, -0.856, -0.018], [6.654, 5.404, 1.561], [10.317, 0.16, 18.308], [0.164, 1.672, -0.867], [0.288, -0.839, 0.572], [-0.032, -1.615, 0.603]]}

O[C@@H](c1ccccc1)[C@H]1CO1

Energy above the relaxed shape: 6.377 eV

{"atoms": ["O", "C", "C", "C", "C", "C", "C", "C", "C", "C", "O", "H", "H", "H", "H", "H", "H", "H", "H", "H", "H"],
 "positions": [[0.448, 1.367, -1.653], [0.025, 1.33, -0.48], [-0.627, 0.122, -0.19], [-1.578, -0.172, 0.89], [-2.005, -1.321, 1.213], [-1.5, -2.453, 0.525], [-0.644, -2.204, -0.419], [-0.131, -1.147, -0.952], [1.294, 1.64, 0.53], [2.595, 0.98, 0.12], [2.249, 2.589, -0.199], [0.918, 2.142, -1.929], [-0.62, 2.242, -0.291], [-2.001, 0.659, 1.408], [-2.768, -1.351, 2.192], [-2.219, -3.55, 0.92], [-0.431, -3.192, -0.892], [0.69, -0.998, -1.658], [0.918, 1.661, 1.415], [2.759, 0.531, -1.018], [3.232, 1.099, 1.053]],
 "forces": [[2.121, -1.195, -8.426], [-0.215, 5.05, 6.916], [-0.761, -6.86, 0.246], [3.482, 7.567, -3.379], [-3.492, -6.368, 4.088], [-6.902, -1.632, 6.195], [1.416, -8.231, -3.506], [0.444, 8.825, 1.749], [2.112, -1.507, -9.61], [-0.944, 3.324, -0.99], [-1.274, -3.198, 2.577], [0.327, 0.579, 0.532], [-0.02, -0.743, 0.405], [0.069, 0.819, 0.239], [1.99, -0.379, -2.928], [3.083, 3.082, -1.831], [0.573, 0.702, -0.185], [-0.724, -0.547, 0.065], [-1.145, 1.068, 6.064], [-0.327, 0.744, 3.789], [0.187, -1.098, -2.01]]}

O=C1N[C@@H](C(=O)O)[C@H]1Br

Energy above the relaxed shape: 7.837 eV

{"atoms": ["O", "C", "N", "C", "C", "O", "O", "C", "Br", "H", "H", "H", "H"],
 "positions": [[2.25, -2.263, 0.128], [1.244, -1.436, -0.093], [0.262, -1.139, -1.052], [-0.036, 0.302, -0.774], [-1.353, 0.587, 0.072], [-2.2, -0.221, 0.268], [-1.572, 1.912, 0.329], [1.193, 0.425, 0.314], [0.797, 0.455, 2.243], [-0.282, -1.406, -1.395], [0.039, 1.181, -1.443], [-2.354, 1.955, 0.739], [2.117, 0.855, -0.032]],
 "forces": [[-6.681, 3.79, -1.422], [5.759, 0.603, 0.32], [32.364, 19.722, 21.476], [1.113, 1.172, 4.523], [0.2, 0.519, -2.056], [-0.335, -1.071, 0.541], [5.761, -0.988, -2.732], [-1.306, -4.771, -0.622], [0.325, 0.553, -1.178], [-32.685, -18.989, -21.102], [0.176, -1.29, -0.651], [-4.787, 0.279, 2.529], [0.094, 0.471, 0.372]]}

CCCO/C=C/SC

Energy above the relaxed shape: 0.221 eV

{"atoms": ["C", "C", "C", "O", "C", "C", "S", "C", "H", "H", "H", "H", "H", "H", "H", "H", "H", "H", "H", "H"],
 "positions": [[-0.526, -0.818, -3.065], [0.86, -0.645, -2.46], [0.813, -0.173, -1.025], [0.151, -1.171, -0.257], [-0.02, -0.908, 1.053], [0.4, 0.168, 1.732], [0.169, 0.232, 3.469], [-1.036, 1.617, 3.548], [-0.462, -1.159, -4.097], [-1.073, 0.125, -3.055], [-1.101, -1.547, -2.5], [1.436, 0.085, -3.031], [1.41, -1.587, -2.498], [0.257, 0.767, -0.942], [1.816, -0.016, -0.623], [-0.552, -1.708, 1.55], [0.942, 0.978, 1.263], [-1.896, 1.416, 3.078], [-0.508, 2.528, 3.169], [-1.154, 1.798, 4.647]],
 "forces": [[0.014, 0.002, -0.025], [0.008, -0.015, 0.009], [-0.023, -0.001, 0.006], [-0.022, -0.001, -0.004], [0.027, -0.021, -0.037], [0.084, -0.052, -0.004], [-0.526, 0.309, -0.164], [4.508, 1.481, 2.785], [0.001, 0.012, 0.018], [0.002, 0.0, 0.0], [-0.012, -0.008, 0.001], [0.001, -0.003, -0.002], [-0.006, 0.014, 0.0], [0.001, 0.006, -0.006], [0.013, -0.003, 0.001], [0.007, -0.006, 0.005], [-0.014, -0.006, 0.0], [-3.1, -0.748, -1.687], [-0.704, -0.744, 0.049], [-0.257, -0.215, -0.946]]}